Tautomers, computed (gas phase, 298.15 K, ±1.9 to 4 kJ/mol)

tautomer A: tautomer B | ΔH (A to B) (kJ/mol) | ΔG (A to B) (kJ/mol)
COC(=O)c1cc(N)[nH]n1: COC(=O)c1cc(=N)[nH][nH]1 | 81 | 84
COC(=O)c1cc(N)[nH]n1: COC(O)=C1CC(=N)N=N1 | 170 | 172
COC(=O)c1cc(N)[nH]n1: COC(=O)C1C=C(N)N=N1 | 105 | 106
COC(=O)c1cc(N)[nH]n1: COC(=O)C1=NNC(=N)C1 | 52 | 52
O=C(S)CCc1ccccc1: OC(S)=CCc1ccccc1 | 74 | 72
O=C(S)CCc1ccccc1: OC(=S)CCc1ccccc1 | 20 | 19
N#CN1CC(CO)CC1=O: N#CN1CC(CO)C=C1O | 96 | 95
NC(=O)CSC1c2cnncc2C1C(=O)NC1CCCCS1: NC(O)=CSC1C2=CNN=CC2=C1C(O)=NC1CCCCS1 | 168 | 167
NC(=O)CSC1c2cnncc2C1C(=O)NC1CCCCS1: NC(=O)CSC1c2cnncc2C1C(O)=NC1CCCCS1 | 68 | 68
CC(=O)Oc1ccncc1-c1ccccc1: C=C(O)Oc1ccncc1-c1ccccc1 | 105 | 106
O=c1cc(C2CCC2)[nH]c(=O)[nH]1: Oc1cc(C2CCC2)nc(O)n1 | 43 | 45
O=c1cc(C2CCC2)[nH]c(=O)[nH]1: O=C1CC(C2CCC2)=NC(O)=N1 | 120 | 119
O=c1cc(C2CCC2)[nH]c(=O)[nH]1: O=c1cc(C2CCC2)[nH]c(O)n1 | 73 | 72
O=c1cc(C2CCC2)[nH]c(=O)[nH]1: O=c1cc(C2CCC2)nc(O)[nH]1 | 41 | 42